## Calculated geometry and vibrations (gas phase, Å, at the energy minimum)

### C=CC/N=C\C=C\C(C)(C)C, C10H17N

28
C=CC/N=C\C=C\C(C)(C)C C10H17N
H -3.994 1.665 0.051
H 0.754 2.323 -1.455
H 0.901 -2.207 -2.505
H -0.735 -1.765 0.847
C -2.401 2.445 1.175
H 0.762 -1.465 1.739
C 0.931 -0.184 -0.734
C 0.292 0.760 -0.030
H 0.501 -3.508 -1.380
C 1.034 -1.647 -0.407
C 0.248 2.142 -0.507
H -0.652 -2.197 -1.664
C -0.999 2.967 1.302
C 0.328 -2.002 0.895
H 1.427 0.116 -1.656
C 2.518 -2.013 -0.303
H -0.231 0.506 0.881
H 3.045 -1.771 -1.226
N -0.322 3.152 0.029
H 2.995 -1.472 0.514
H 0.427 -3.070 1.089
H -0.436 2.311 1.977
H -1.041 3.942 1.791
C 0.406 -2.437 -1.561
C -2.976 2.025 0.050
H 2.630 -3.083 -0.119
H -2.448 2.042 -0.893
H -2.965 2.424 2.101

Harmonic vibrations (cm^-1): 30, 42, 97, 105, 153, 160, 233, 248, 263, 282, 305, 318, 341, 353, 398, 427, 498, 521, 556, 618, 677, 779, 846, 895, 938, 947, 948, 958, 962, 964, 983, 1008, 1013, 1038, 1050, 1050, 1113, 1150, 1228, 1244, 1255, 1303, 1318, 1322, 1339, 1368, 1398, 1402, 1413, 1429, 1449, 1486, 1491, 1495, 1510, 1510, 1511, 1526, 1663, 1692, 1698, 2994, 3026, 3028, 3032, 3064, 3091, 3103, 3105, 3108, 3109, 3111, 3112, 3114, 3148, 3161, 3202, 3247
Zero-point energy: 155.9 kcal/mol
Entropy at 298.15 K (vibrations below 60 cm^-1 counted as 60): 465.8 J/(mol K)
Rotational constants (GHz): 2.027, 0.498, 0.466

### C=CC/N=C/C=C/c1ccc(OC)cc1, C13H15NO

30
C=CC/N=C/C=C/c1ccc(OC)cc1 C13H15NO
C 1.016 1.504 -2.708
H -0.926 -1.507 0.150
C -1.084 -0.285 2.463
H 0.215 -0.094 -6.256
C -0.527 -0.497 0.098
C -0.023 -0.093 -1.210
C 0.339 -0.651 -3.555
C 1.261 0.149 -6.062
O 1.382 1.034 -4.964
C 0.558 1.162 -1.453
H -2.492 0.400 5.062
H 1.676 0.673 -6.916
C -1.663 -0.219 4.708
C -0.550 0.241 1.221
C -0.659 -0.346 5.816
H -0.178 1.257 1.255
C 0.625 -0.007 5.727
H 0.652 1.879 -0.650
H -2.079 -1.212 4.485
H 1.030 0.410 4.817
C -0.117 -0.981 -2.279
H 1.823 -0.771 -5.890
H -1.467 -1.314 2.439
N -1.109 0.413 3.530
H -0.557 -1.956 -2.117
C 0.907 0.599 -3.770
H 1.464 2.469 -2.898
H 0.244 -1.370 -4.354
H -1.046 -0.754 6.743
H 1.288 -0.131 6.571

Harmonic vibrations (cm^-1): 20, 38, 45, 65, 94, 136, 149, 173, 214, 229, 246, 282, 320, 339, 405, 418, 433, 470, 531, 533, 563, 603, 635, 652, 730, 777, 818, 837, 863, 871, 917, 941, 950, 976, 980, 996, 1007, 1018, 1028, 1044, 1081, 1128, 1134, 1183, 1183, 1196, 1214, 1235, 1255, 1274, 1296, 1322, 1328, 1342, 1346, 1373, 1407, 1447, 1456, 1480, 1487, 1507, 1517, 1554, 1621, 1657, 1673, 1692, 1697, 2958, 2998, 3024, 3042, 3093, 3134, 3150, 3160, 3162, 3175, 3184, 3193, 3209, 3222, 3250
Zero-point energy: 156.4 kcal/mol
Entropy at 298.15 K (vibrations below 60 cm^-1 counted as 60): 513.8 J/(mol K)
Rotational constants (GHz): 2.678, 0.160, 0.156

### C=CC/N=C/C=C/c1ccccc1, C12H13N

26
C=CC/N=C/C=C/c1ccccc1 C12H13N
C -0.819 1.476 2.225
C 0.601 -0.984 -4.732
C -0.386 -0.179 -0.276
H 0.297 -2.528 -3.295
H 1.662 0.660 -5.495
C -0.227 -1.634 -3.662
C -0.125 -1.024 -1.427
C 0.308 0.474 4.561
H 0.818 -1.611 -5.590
C -0.968 2.163 3.420
H 0.748 0.079 5.465
H -0.972 0.711 -0.462
H -0.523 2.204 5.522
H -1.263 1.877 1.324
H -1.165 -1.976 -4.109
C -0.405 1.665 4.593
C 0.457 -0.214 3.362
H 0.463 -1.933 -1.249
C 1.067 0.261 -4.686
H -1.524 3.089 3.438
C -0.103 0.274 2.177
H 1.014 -1.142 3.339
C 0.083 -0.490 0.944
N -0.555 -0.721 -2.588
H 0.854 0.905 -3.845
H 0.664 -1.403 1.045

Harmonic vibrations (cm^-1): 20, 42, 55, 75, 146, 157, 194, 238, 295, 326, 350, 408, 433, 514, 541, 563, 624, 629, 642, 700, 761, 849, 851, 866, 917, 932, 942, 978, 988, 996, 1002, 1010, 1017, 1018, 1044, 1050, 1100, 1133, 1172, 1185, 1201, 1234, 1255, 1279, 1322, 1324, 1338, 1360, 1373, 1407, 1448, 1484, 1487, 1533, 1625, 1649, 1672, 1692, 1697, 2959, 3000, 3042, 3137, 3150, 3162, 3173, 3182, 3187, 3194, 3202, 3210, 3249
Zero-point energy: 135.8 kcal/mol
Entropy at 298.15 K (vibrations below 60 cm^-1 counted as 60): 465.9 J/(mol K)
Rotational constants (GHz): 2.908, 0.245, 0.236

### C=CC/N=C\C=C/c1ccccc1, C12H13N

26
C=CC/N=C\C=C/c1ccccc1 C12H13N
H 5.262 -0.448 0.857
H -5.002 0.673 -0.209
H 4.698 -1.519 -1.304
H -4.823 -1.736 -0.336
C 0.405 0.164 -1.301
H -3.585 1.708 1.541
C 2.702 -0.743 -1.341
H 1.348 1.274 1.020
C 1.728 0.017 -0.682
H -2.729 1.770 0.014
C 2.067 0.635 0.526
C -0.784 0.249 -0.675
C -4.035 -1.152 0.115
H -1.669 0.380 -1.284
C 3.962 -0.918 -0.787
H 0.402 0.194 -2.385
H 2.458 -1.207 -2.287
C -4.125 0.174 0.188
C 3.332 0.465 1.077
N -2.017 0.374 1.453
C -0.986 0.059 0.764
H -3.181 -1.681 0.514
C -3.095 1.087 0.789
H -0.191 -0.454 1.300
C 4.279 -0.318 0.427
H 3.579 0.953 2.009

Harmonic vibrations (cm^-1): 27, 51, 53, 91, 128, 181, 207, 276, 284, 366, 413, 434, 480, 522, 556, 608, 625, 643, 699, 712, 756, 797, 821, 862, 896, 940, 941, 970, 987, 995, 1002, 1010, 1014, 1017, 1036, 1050, 1091, 1108, 1120, 1174, 1202, 1212, 1250, 1261, 1322, 1329, 1358, 1368, 1386, 1446, 1450, 1481, 1510, 1531, 1619, 1642, 1654, 1681, 1692, 2994, 3062, 3119, 3149, 3150, 3162, 3175, 3184, 3187, 3193, 3201, 3210, 3248
Zero-point energy: 136.3 kcal/mol
Entropy at 298.15 K (vibrations below 60 cm^-1 counted as 60): 457.9 J/(mol K)
Rotational constants (GHz): 2.366, 0.332, 0.310

### C=CC/N=C\C=C\c1ccccc1, C12H13N

26
C=CC/N=C\C=C\c1ccccc1 C12H13N
H 4.170 1.961 -0.263
H 2.552 1.848 0.393
C 0.584 0.510 -0.738
H -0.708 -0.010 1.631
H 3.856 -2.024 0.711
C 1.623 0.728 -1.739
H 4.154 0.237 1.509
H 1.315 0.568 -2.771
C -4.164 -0.579 0.002
C -2.778 -0.420 1.962
H -2.665 -0.465 3.036
N 2.844 1.062 -1.559
C -3.055 -0.319 -0.794
C -1.796 -0.101 -0.228
C 3.539 -1.187 0.108
H -0.871 0.099 -2.174
H -4.887 -0.833 2.008
H 0.845 0.595 0.308
H -3.162 -0.281 -1.871
C -0.663 0.175 -1.111
C 3.299 1.306 -0.200
C -4.028 -0.629 1.384
H 3.102 -1.399 -0.857
C -1.673 -0.159 1.166
H -5.129 -0.742 -0.455
C 3.698 0.062 0.541

Harmonic vibrations (cm^-1): 20, 36, 79, 89, 134, 143, 224, 262, 289, 305, 407, 417, 439, 514, 556, 605, 621, 628, 676, 700, 761, 846, 851, 860, 896, 932, 940, 957, 982, 988, 1000, 1008, 1013, 1017, 1038, 1050, 1100, 1113, 1153, 1175, 1201, 1236, 1252, 1289, 1322, 1331, 1341, 1362, 1368, 1415, 1449, 1484, 1511, 1532, 1624, 1648, 1661, 1682, 1693, 2993, 3064, 3093, 3136, 3148, 3161, 3175, 3183, 3191, 3198, 3202, 3210, 3248
Zero-point energy: 136.1 kcal/mol
Entropy at 298.15 K (vibrations below 60 cm^-1 counted as 60): 460.2 J/(mol K)
Rotational constants (GHz): 1.950, 0.332, 0.302

### C=C/N=C\C=C/C(C)C, C8H13N

22
C=C/N=C\C=C/C(C)C C8H13N
C 0.460 3.918 -2.641
H -0.926 -0.019 -1.369
C 0.532 0.664 0.088
H -0.721 -1.745 2.939
H -1.958 -0.825 2.079
H -1.005 -1.566 -0.092
H 1.230 1.450 0.337
H 1.133 -2.839 -0.163
H -1.930 -2.590 1.972
C 0.481 -0.402 0.906
H 1.043 4.814 -2.491
H 1.145 -0.401 1.767
C 0.487 -2.870 0.714
H -0.131 -3.765 0.656
H 1.121 -2.955 1.598
C -1.308 -1.697 2.020
H 1.005 3.069 -0.799
H -0.107 3.808 -3.553
C -0.386 -1.619 0.803
C 0.439 2.952 -1.718
N -0.326 1.804 -1.937
C -0.279 0.814 -1.115

Harmonic vibrations (cm^-1): 23, 32, 51, 128, 205, 220, 232, 254, 335, 361, 392, 404, 520, 565, 713, 737, 799, 838, 924, 927, 933, 943, 950, 976, 981, 1011, 1066, 1134, 1157, 1197, 1199, 1276, 1330, 1342, 1348, 1401, 1409, 1419, 1439, 1462, 1494, 1497, 1510, 1517, 1620, 1657, 1682, 3030, 3032, 3072, 3104, 3111, 3119, 3121, 3124, 3137, 3144, 3164, 3202, 3263
Zero-point energy: 120.4 kcal/mol
Entropy at 298.15 K (vibrations below 60 cm^-1 counted as 60): 425.7 J/(mol K)
Rotational constants (GHz): 5.104, 0.568, 0.563